## Computed bonds broken and formed (gas phase, 298.15 K, bond dissociation enthalpies in kcal/mol, ±0.6 kcal/mol)

C#CCS(=O)(=O)NCC(F)(F)F + N -> NCC(F)(F)F + C#CCS(N)(=O)=O: ΔH 1.2 kcal/mol
  broken: C-N in C#CCS(=O)(=O)NCC(F)(F)F 90.5, N-H in N 107.2
  formed: C-N in NCC(F)(F)F 89.4, N-H in C#CCS(N)(=O)=O 107.1